# Computed bonds broken and formed (isolated molecules, 298.15 K, bond dissociation enthalpies in kJ/mol, ±2 kJ/mol)

O=C(Cl)C=CC(O)C1CO1 + hydrogen chloride (Cl) -> OC(Cl)C1CO1 + C=CC(=O)Cl
Broken: C-C in O=C(Cl)C=CC(O)C1CO1 405, Cl-H in hydrogen chloride (Cl) 431
Formed: C-Cl in OC(Cl)C1CO1 337, C-H in C=CC(=O)Cl 469
ΔH = 836 - 806 = 30 kJ/mol